Calculated deprotonation enthalpies (gas phase, 298.15 K, from a machine-learned potential, ±0.6 kcal/mol)

CC#Cc1cccc(C=COC(C)=O)c1

| ion formed | atom | deprotonation enthalpy (kcal/mol) |
| --- | --- | --- |
| [CH2-]C(=O)OC=Cc1cccc(C#CC)c1 | C | 356.2 |

NCc1cc(N)nc(-c2ccccc2)c1

| ion formed | atom | deprotonation enthalpy (kcal/mol) |
| --- | --- | --- |
| [NH-]c1cc(CN)cc(-c2ccccc2)n1 | N | 356.7 |
| [NH-]Cc1cc(N)nc(-c2ccccc2)c1 | N | 383.9 |

CSc1ccnc(N)c1

| ion formed | atom | deprotonation enthalpy (kcal/mol) |
| --- | --- | --- |
| CSc1ccnc([NH-])c1 | N | 359.2 |